# Vibrations, calculated (gas phase, harmonic)

## CS[C@H]1CN[C@H]2C[C@@H](O)N[C@H](N)[C@@H]21, C8H17N3OS

Harmonic vibrations (cm^-1): 26, 70, 108, 151, 162, 175, 184, 216, 246, 263, 301, 360, 382, 390, 421, 442, 467, 524, 546, 586, 626, 696, 724, 762, 800, 826, 869, 889, 912, 958, 962, 972, 980, 1035, 1039, 1058, 1065, 1092, 1121, 1124, 1136, 1155, 1173, 1206, 1209, 1224, 1250, 1278, 1283, 1309, 1313, 1330, 1351, 1359, 1379, 1398, 1410, 1419, 1429, 1441, 1446, 1475, 1490, 1493, 1499, 1532, 1659, 2906, 2976, 3014, 3042, 3045, 3065, 3078, 3082, 3093, 3099, 3132, 3144, 3513, 3515, 3539, 3601, 3799
Zero-point energy: 165.6 kcal/mol
Entropy at 298.15 K (vibrations below 60 cm^-1 counted as 60): 472.5 J/(mol K)
Rotational constants (GHz): 1.191, 0.462, 0.413

## CS[C@H]1CN[C@H]2C[C@H](S(C)(=O)=O)C[C@@H]2COC1, C11H21NO3S2

Harmonic vibrations (cm^-1): 24, 42, 54, 72, 90, 141, 159, 175, 183, 189, 211, 223, 236, 253, 264, 285, 317, 322, 339, 372, 401, 421, 455, 496, 506, 520, 533, 596, 648, 702, 740, 745, 780, 825, 857, 887, 893, 916, 932, 952, 961, 969, 976, 980, 989, 1020, 1033, 1076, 1088, 1112, 1126, 1133, 1150, 1156, 1168, 1179, 1190, 1228, 1249, 1251, 1266, 1296, 1299, 1311, 1314, 1330, 1340, 1352, 1354, 1359, 1365, 1368, 1384, 1394, 1410, 1420, 1428, 1462, 1464, 1477, 1483, 1487, 1492, 1499, 1504, 1514, 1529, 2996, 3012, 3016, 3036, 3041, 3046, 3050, 3054, 3060, 3064, 3066, 3085, 3089, 3093, 3118, 3124, 3136, 3147, 3168, 3180, 3543
Zero-point energy: 204.2 kcal/mol
Entropy at 298.15 K (vibrations below 60 cm^-1 counted as 60): 566.5 J/(mol K)
Rotational constants (GHz): 0.677, 0.208, 0.186

## CS[C@H]1CN[C@@H]2C[C@H](S(C)(=O)=O)C[C@@H]2COC1, C11H21NO3S2

Harmonic vibrations (cm^-1): 35, 47, 63, 75, 98, 142, 150, 172, 179, 197, 200, 229, 250, 255, 281, 290, 317, 322, 342, 358, 389, 438, 467, 500, 513, 523, 553, 585, 625, 693, 729, 742, 784, 809, 848, 875, 892, 912, 939, 948, 963, 971, 975, 976, 990, 1015, 1033, 1051, 1076, 1097, 1112, 1133, 1139, 1169, 1175, 1177, 1211, 1223, 1235, 1250, 1268, 1280, 1286, 1314, 1316, 1328, 1338, 1349, 1354, 1356, 1367, 1371, 1385, 1386, 1405, 1418, 1428, 1462, 1464, 1471, 1480, 1484, 1489, 1490, 1500, 1514, 1518, 2994, 3013, 3021, 3030, 3044, 3044, 3046, 3053, 3062, 3071, 3081, 3084, 3085, 3087, 3110, 3120, 3130, 3145, 3167, 3177, 3588
Zero-point energy: 204.0 kcal/mol
Entropy at 298.15 K (vibrations below 60 cm^-1 counted as 60): 564.8 J/(mol K)
Rotational constants (GHz): 0.749, 0.198, 0.176

## CS[C@H]1CN[C@@H]2CCC[C@]21N(C)C, C10H20N2S

Harmonic vibrations (cm^-1): 49, 88, 115, 130, 160, 165, 184, 201, 223, 230, 262, 283, 330, 352, 393, 435, 442, 487, 549, 599, 611, 664, 714, 741, 776, 814, 863, 891, 914, 944, 966, 971, 977, 992, 1015, 1025, 1039, 1055, 1074, 1079, 1119, 1160, 1175, 1181, 1190, 1202, 1217, 1226, 1249, 1267, 1272, 1281, 1287, 1308, 1324, 1336, 1353, 1356, 1386, 1434, 1446, 1450, 1473, 1476, 1484, 1488, 1491, 1500, 1505, 1512, 1517, 1519, 1529, 2906, 2939, 2945, 2996, 3042, 3063, 3071, 3072, 3073, 3076, 3078, 3088, 3109, 3123, 3129, 3133, 3143, 3145, 3180, 3530
Zero-point energy: 186.4 kcal/mol
Entropy at 298.15 K (vibrations below 60 cm^-1 counted as 60): 479.2 J/(mol K)
Rotational constants (GHz): 0.918, 0.620, 0.594